Calculated bonds broken and formed (gas phase, 298.15 K, bond dissociation enthalpies in kcal/mol, ±0.6 kcal/mol):

CCN1CCOC(C(C)(C)C)C1 + chlorine, ClCl → hydrogen chloride, Cl + CCN1CC(C(C)(C)C)OCC1Cl
Broken: H-C in CCN1CCOC(C(C)(C)C)C1 93.0, Cl-Cl in chlorine, ClCl 57.8
Formed: H-Cl in hydrogen chloride, Cl 103.0, C-Cl in CCN1CC(C(C)(C)C)OCC1Cl 78.7
ΔH = 150.8 - 181.7 = -30.9 kcal/mol

CC(=O)NCC(C(=O)NCC#N)C(C)C + hydrogen, [H][H] → N#CCN + CC(=O)NCC(C=O)C(C)C
Broken: N-C in CC(=O)NCC(C(=O)NCC#N)C(C)C 100.6, H-H in hydrogen, [H][H] 104.1
Formed: N-H in N#CCN 102.7, C-H in CC(=O)NCC(C=O)C(C)C 89.4
ΔH = 204.7 - 192.1 = 12.6 kcal/mol